# Bond dissociation enthalpy by substituent, calculated (isolated molecules, 298.15 K, ±3 kJ/mol)

substituent	molecule	product	bond dissociation enthalpy (kJ/mol)
carbamoyl	NC(=O)c1ccc(C(N)=O)cc1	NC(=O)c1[c]cc(C(N)=O)cc1 + [H]	464.2
dimethylamino	CN(C)c1ccc(C(N)=O)cc1	CN(C)c1[c]cc(C(N)=O)cc1 + [H]	465.8
tert-butyl	CC(C)(C)c1ccc(C(N)=O)cc1	CC(C)(C)c1[c]cc(C(N)=O)cc1 + [H]	466.6
isopropenyl	C=C(C)c1ccc(C(N)=O)cc1	C=C(C)c1[c]cc(C(N)=O)cc1 + [H]	468.2
acetyl	CC(=O)c1ccc(C(N)=O)cc1	CC(=O)c1[c]cc(C(N)=O)cc1 + [H]	468.6
isopropyl	CC(C)c1ccc(C(N)=O)cc1	CC(C)c1[c]cc(C(N)=O)cc1 + [H]	469.3
cyclobutyl	NC(=O)c1ccc(C2CCC2)cc1	NC(=O)c1c[c]c(C2CCC2)cc1 + [H]	469.3
cyclopropyl	NC(=O)c1ccc(C2CC2)cc1	NC(=O)c1c[c]c(C2CC2)cc1 + [H]	469.7
vinyl	C=Cc1ccc(C(N)=O)cc1	C=Cc1[c]cc(C(N)=O)cc1 + [H]	469.8
methyl	Cc1ccc(C(N)=O)cc1	Cc1[c]cc(C(N)=O)cc1 + [H]	471.3
methoxy	COc1ccc(C(N)=O)cc1	COc1[c]cc(C(N)=O)cc1 + [H]	471.3
aminomethyl	NCc1ccc(C(N)=O)cc1	NCc1[c]cc(C(N)=O)cc1 + [H]	471.4
phenyl	NC(=O)c1ccc(-c2ccccc2)cc1	NC(=O)c1c[c]c(-c2ccccc2)cc1 + [H]	471.5
ethyl	CCc1ccc(C(N)=O)cc1	CCc1[c]cc(C(N)=O)cc1 + [H]	471.5
4-nitrophenyl	NC(=O)c1ccc(-c2ccc([N+](=O)[O-])cc2)cc1	NC(=O)c1c[c]c(-c2ccc([N+](=O)[O-])cc2)cc1 + [H]	471.7
fluoromethyl	NC(=O)c1ccc(CF)cc1	NC(=O)c1c[c]c(CF)cc1 + [H]	471.7
hydroxymethyl	NC(=O)c1ccc(CO)cc1	NC(=O)c1c[c]c(CO)cc1 + [H]	471.9
benzyl	NC(=O)c1ccc(Cc2ccccc2)cc1	NC(=O)c1c[c]c(Cc2ccccc2)cc1 + [H]	471.9
H	NC(=O)c1ccccc1	NC(=O)c1c[c]ccc1 + [H]	472.2
mercapto	NC(=O)c1ccc(S)cc1	NC(=O)c1c[c]c(S)cc1 + [H]	472.7
acetamido	CC(=O)Nc1ccc(C(N)=O)cc1	CC(=O)Nc1[c]cc(C(N)=O)cc1 + [H]	472.9
hydroxy	NC(=O)c1ccc(O)cc1	NC(=O)c1c[c]c(O)cc1 + [H]	474.5
amino	NC(=O)c1ccc(N)cc1	NC(=O)c1c[c]c(N)cc1 + [H]	474.6
methylthio	CSc1ccc(C(N)=O)cc1	CSc1[c]cc(C(N)=O)cc1 + [H]	474.8
formyl	NC(=O)c1ccc(C=O)cc1	NC(=O)c1c[c]c(C=O)cc1 + [H]	475.0
acetoxy	CC(=O)Oc1ccc(C(N)=O)cc1	CC(=O)Oc1[c]cc(C(N)=O)cc1 + [H]	475.7
methoxycarbonyl	COC(=O)c1ccc(C(N)=O)cc1	COC(=O)c1[c]cc(C(N)=O)cc1 + [H]	476.4
carboxy	NC(=O)c1ccc(C(=O)O)cc1	NC(=O)c1c[c]c(C(=O)O)cc1 + [H]	477.2
ethynyl	C#Cc1ccc(C(N)=O)cc1	C#Cc1[c]cc(C(N)=O)cc1 + [H]	477.7
bromo	NC(=O)c1ccc(Br)cc1	NC(=O)c1c[c]c(Br)cc1 + [H]	477.9
trifluoromethyl	NC(=O)c1ccc(C(F)(F)F)cc1	NC(=O)c1c[c]c(C(F)(F)F)cc1 + [H]	478.2
methylsulfonyl	CS(=O)(=O)c1ccc(C(N)=O)cc1	CS(=O)(=O)c1[c]cc(C(N)=O)cc1 + [H]	478.8
chloro	NC(=O)c1ccc(Cl)cc1	NC(=O)c1c[c]c(Cl)cc1 + [H]	479.7
cyano	N#Cc1ccc(C(N)=O)cc1	N#Cc1[c]cc(C(N)=O)cc1 + [H]	480.0
fluoro	NC(=O)c1ccc(F)cc1	NC(=O)c1c[c]c(F)cc1 + [H]	482.7
nitro	NC(=O)c1ccc([N+](=O)[O-])cc1	NC(=O)c1c[c]c([N+](=O)[O-])cc1 + [H]	484.2